**Tautomeric equilibria (computed, gas phase, 298.15 K, ±0.8 kcal/mol)**

tautomer A: tautomer B; ΔH (A to B) (kcal/mol); ΔG (A to B) (kcal/mol)
Nc1nc2cc(Cc3ccccc3)ccc2[nH]1: Nc1nc2ccc(Cc3ccccc3)cc2[nH]1; -0.1; -0.2
N=c1[nH]c2ccc(Cc3ccccc3)cc2[nH]1: Nc1nc2ccc(Cc3ccccc3)cc2[nH]1; -6.3; -5.9
N=c1[nH]c2ccccc2[nH]1: Nc1nc2ccccc2[nH]1; -6.4; -5.9
O=C(O)C1C=CC2=NC(c3ccccc3)=NC2=C1: O=C(O)c1ccc2nc(-c3ccccc3)[nH]c2c1; -35.7; -35.4
OC(O)=c1ccc2c(c1)N=C(c1ccccc1)N=2: O=C(O)c1ccc2nc(-c3ccccc3)[nH]c2c1; -40.0; -39.9
O=C(O)c1ccc2[nH]c(-c3ccccc3)nc2c1: O=C(O)c1ccc2nc(-c3ccccc3)[nH]c2c1; -0.1; -0.1